## Computed isomers of C8H9NO (gas phase, 298.15 K, machine-learned potential, ±0.2 kcal/mol)

isomer,ΔH relative to the lowest isomer listed (kcal/mol)
Cc1ccccc1/C=N/O,0.0
Cc1ccccc1/C=N\O,2.4